# Computed heats of reaction (gas phase, 298.15 K, ±3 kJ/mol)

| reaction | type | heat of reaction (kJ/mol) | ΔG (kJ/mol) | log10 K |
| --- | --- | --- | --- | --- |
| OC1=CCCC1 + chlorine (ClCl) → OC1=CCC(Cl)C1 + hydrogen chloride (Cl) | chlorination of a saturated carbon | -128 | -126 | 22.0 |
| OC1=CCCC1c1ccc(Cl)cc1 + hydrogen bromide (Br) → OC1C(Br)CCC1c1ccc(Cl)cc1 | addition of hydrogen bromide to the C=C bond | -53 | -5 | 0.9 |
| OC1CCC=C1S + chlorine (ClCl) → OC1C(S)=CCC1Cl + hydrogen chloride (Cl) | chlorination of a saturated carbon | -128 | -124 | 21.8 |
| OC1CCC=C1c1ccc(F)cc1 + chlorine (ClCl) → OC1(Cl)CCC=C1c1ccc(F)cc1 + hydrogen chloride (Cl) | chlorination of a saturated carbon | -145 | -141 | 24.8 |
| OCC1=CCCC1 + chlorine (ClCl) → OCC1=CCC(Cl)C1 + hydrogen chloride (Cl) | chlorination of a saturated carbon | -132 | -129 | 22.6 |
| OCC1=CCCC1CF + hydrogen bromide (Br) → OCC1C(Br)CCC1CF | addition of hydrogen bromide to the C=C bond | -64 | -17 | 3.0 |
| OCC1=CCCC1F + chlorine (ClCl) → OCC1=CC(Cl)CC1F + hydrogen chloride (Cl) | chlorination of a saturated carbon | -124 | -122 | 21.4 |
| OCC1=CCCC1c1ccc(F)cc1 + chlorine (ClCl) → OCC1=CC(Cl)CC1c1ccc(F)cc1 + hydrogen chloride (Cl) | chlorination of a saturated carbon | -131 | -129 | 22.5 |